Acidities of CC#CCC(=C=O)CO, computed (gas phase, 298.15 K, ±0.5 kcal/mol)

| ion formed | atom | deprotonation enthalpy (kcal/mol) |
| --- | --- | --- |
| CC#CCC(=C=O)C[O-] | O | 364.2 |